**Computed reaction thermochemistry (isolated molecules, 298.15 K, from a machine-learned potential, ±0.5 kcal/mol)**

| reaction | type | heat of reaction (kcal/mol) |
| --- | --- | --- |
| CC(=O)OC1=CC1 + O (water) = CC(=O)OC1CC1O | addition of water to the C=C bond | -36.3 |
| CC(=O)OC1=CC1 + [H][H] (hydrogen) = CC(=O)OC1CC1 (acetoxycyclopropane) | hydrogenation of the C=C bond | -56.5 |